## Calculated geometry of N#Cn1cc(N(C(F)F)S(=O)(=O)[C@@H]2S[C@H]2CC(N)=O)nn1, C8H8F2N6O3S2 (isolated molecules, Å, at the energy minimum)

Rotational constants (GHz): 0.341, 0.262, 0.195

29
N#Cn1cc(N(C(F)F)S(=O)(=O)[C@@H]2S[C@H]2CC(N)=O)nn1
O -0.4715 -1.6306 3.3198
O -1.1116 0.6286 2.4977
H 0.7863 1.7392 1.3711
S -0.4976 -0.6373 2.3032
N -0.8339 -0.9538 -1.3457
H 1.5089 -1.2602 1.1580
C -2.1814 0.5190 -0.3511
F -0.0968 -3.2502 0.3858
C -1.2521 -2.7900 0.9276
C -2.4199 1.8833 -2.3523
H -2.7745 1.1241 0.3077
C 1.5407 0.9738 1.2486
N -2.8120 2.7995 -2.9391
N -1.9881 0.8063 -1.6644
C 2.4193 1.1325 0.0368
H 3.0398 2.0219 0.1534
C -1.4389 -0.6118 -0.1690
F -2.2490 -3.1784 0.1208
H 3.0852 0.2763 -0.0721
N -1.2649 -1.3583 1.0081
H 1.3581 0.8061 -3.1256
H -1.3650 -3.2173 1.9164
H 2.7041 0.0894 -2.3246
C 1.5467 1.3489 -1.1889
N -1.1670 -0.1108 -2.2586
C 1.1429 -0.3879 1.6884
N 1.9825 0.7844 -2.3372
S 2.2751 0.4277 2.8120
O 0.5348 2.0256 -1.1268